Bond lengths and angles (computed, gas phase, atoms numbered as in the SMILES, hydrogens last):

C=C(C)/C=C/C(=O)O

{"bond": "C1=C2", "length_angstrom": 1.342}
{"bond": "C2-C3", "length_angstrom": 1.499}
{"bond": "C2-C4", "length_angstrom": 1.456}
{"bond": "C4=C5", "length_angstrom": 1.341}
{"bond": "C5-C6", "length_angstrom": 1.473}
{"bond": "C6=O7", "length_angstrom": 1.206}
{"bond": "C6-O8", "length_angstrom": 1.351}

{"angle": "C1-C2-C3", "value_degrees": 122.2}
{"angle": "C1-C2-C4", "value_degrees": 118.9}
{"angle": "C3-C2-C4", "value_degrees": 118.9}
{"angle": "C2-C4-C5", "value_degrees": 125.0}
{"angle": "C4-C5-C6", "value_degrees": 119.8}
{"angle": "C5-C6-O7", "value_degrees": 126.2}
{"angle": "C5-C6-O8", "value_degrees": 111.4}
{"angle": "O7-C6-O8", "value_degrees": 122.4}

C=C(C)/C=C\C(F)F

{"bond": "C1=C2", "length_angstrom": 1.338}
{"bond": "C2-C3", "length_angstrom": 1.502}
{"bond": "C2-C4", "length_angstrom": 1.472}
{"bond": "C4=C5", "length_angstrom": 1.337}
{"bond": "C5-C6", "length_angstrom": 1.487}
{"bond": "C6-F7", "length_angstrom": 1.367}
{"bond": "C6-F8", "length_angstrom": 1.361}

{"angle": "C1-C2-C3", "value_degrees": 122.3}
{"angle": "C1-C2-C4", "value_degrees": 122.1}
{"angle": "C3-C2-C4", "value_degrees": 115.5}
{"angle": "C2-C4-C5", "value_degrees": 126.9}
{"angle": "C4-C5-C6", "value_degrees": 124.5}
{"angle": "C5-C6-F7", "value_degrees": 110.8}
{"angle": "C5-C6-F8", "value_degrees": 109.3}
{"angle": "F7-C6-F8", "value_degrees": 106.3}

C=C(C)/C=C/[C@H]1CO1

{"bond": "C1=C2", "length_angstrom": 1.341}
{"bond": "C2-C3", "length_angstrom": 1.500}
{"bond": "C2-C4", "length_angstrom": 1.460}
{"bond": "C4=C5", "length_angstrom": 1.340}
{"bond": "C5-C6", "length_angstrom": 1.469}
{"bond": "C6-C7", "length_angstrom": 1.465}
{"bond": "C7-O8", "length_angstrom": 1.425}
{"bond": "O8-C6", "length_angstrom": 1.438}

{"angle": "C1-C2-C3", "value_degrees": 121.7}
{"angle": "C1-C2-C4", "value_degrees": 119.7}
{"angle": "C3-C2-C4", "value_degrees": 118.6}
{"angle": "C2-C4-C5", "value_degrees": 125.1}
{"angle": "C4-C5-C6", "value_degrees": 122.7}
{"angle": "C5-C6-C7", "value_degrees": 121.1}
{"angle": "C5-C6-O8", "value_degrees": 115.9}
{"angle": "C7-C6-O8", "value_degrees": 58.8}
{"angle": "C6-C7-O8", "value_degrees": 59.6}
{"angle": "C7-O8-C6", "value_degrees": 61.6}

C=C(C)/C=C/N

{"bond": "C1=C2", "length_angstrom": 1.343}
{"bond": "C2-C3", "length_angstrom": 1.501}
{"bond": "C2-C4", "length_angstrom": 1.456}
{"bond": "C4=C5", "length_angstrom": 1.343}
{"bond": "C5-N6", "length_angstrom": 1.391}

{"angle": "C1-C2-C3", "value_degrees": 120.8}
{"angle": "C1-C2-C4", "value_degrees": 120.6}
{"angle": "C3-C2-C4", "value_degrees": 118.6}
{"angle": "C2-C4-C5", "value_degrees": 124.3}
{"angle": "C4-C5-N6", "value_degrees": 125.2}

C=C(C)/C=C\N(C)C

{"bond": "C1=C2", "length_angstrom": 1.341}
{"bond": "C2-C3", "length_angstrom": 1.503}
{"bond": "C2-C4", "length_angstrom": 1.466}
{"bond": "C4=C5", "length_angstrom": 1.349}
{"bond": "C5-N6", "length_angstrom": 1.393}
{"bond": "N6-C7", "length_angstrom": 1.451}
{"bond": "N6-C8", "length_angstrom": 1.454}

{"angle": "C1-C2-C3", "value_degrees": 121.2}
{"angle": "C1-C2-C4", "value_degrees": 123.5}
{"angle": "C3-C2-C4", "value_degrees": 115.2}
{"angle": "C2-C4-C5", "value_degrees": 130.8}
{"angle": "C4-C5-N6", "value_degrees": 129.4}
{"angle": "C5-N6-C7", "value_degrees": 113.6}
{"angle": "C5-N6-C8", "value_degrees": 116.8}
{"angle": "C7-N6-C8", "value_degrees": 111.5}

C=C(C)/C=C/OC

{"bond": "C1=C2", "length_angstrom": 1.342}
{"bond": "C2-C3", "length_angstrom": 1.501}
{"bond": "C2-C4", "length_angstrom": 1.460}
{"bond": "C4=C5", "length_angstrom": 1.342}
{"bond": "C5-O6", "length_angstrom": 1.352}
{"bond": "O6-C7", "length_angstrom": 1.415}

{"angle": "C1-C2-C3", "value_degrees": 121.0}
{"angle": "C1-C2-C4", "value_degrees": 120.1}
{"angle": "C3-C2-C4", "value_degrees": 118.9}
{"angle": "C2-C4-C5", "value_degrees": 123.0}
{"angle": "C4-C5-O6", "value_degrees": 127.3}
{"angle": "C5-O6-C7", "value_degrees": 115.9}